## Bond strengths, computed (isolated molecules, 298.15 K, machine-learned potential, ±0.5 kcal/mol)

### NC(=O)CSCCc1ccccc1

bond,radicals formed,bond dissociation enthalpy (kcal/mol)
C-H,NC(=O)CSCCc1cc[c]cc1 + hydrogen atom ([H]),113.2
C-H,NC(=O)CSCCc1c[c]ccc1 + hydrogen atom ([H]),112.8
C-H,NC(=O)CSCCc1[c]cccc1 + hydrogen atom ([H]),112.8
N-H,[NH]C(=O)CSCCc1ccccc1 + hydrogen atom ([H]),112.5
C-C,[CH2]CSCC(N)=O + phenyl radical ([c]1ccccc1),102.8
C-N,amino radical ([NH2]) + O=[C]CSCCc1ccccc1,99.8
C-H,NC(=O)CS[CH]Cc1ccccc1 + hydrogen atom ([H]),93.3
C-H,NC(=O)[CH]SCCc1ccccc1 + hydrogen atom ([H]),89.8
C-H,NC(=O)CSC[CH]c1ccccc1 + hydrogen atom ([H]),88.2
C-C,N[C]=O + [CH2]SCCc1ccccc1,81.6
C-S,NC(=O)C[S] + [CH2]Cc1ccccc1,76.2
C-S,[CH2]C(N)=O + [S]CCc1ccccc1,72.4
C-C,[CH2]SCC(N)=O + benzyl radical ([CH2]c1ccccc1),72.2

### C#CN1CC1

bond,radicals formed,bond dissociation enthalpy (kcal/mol)
C-H,[C]#CN1CC1 + hydrogen atom ([H]),124.5
C-N,[C]#C + C1C[N]1,110.6
C-H,C#CN1[CH]C1 + hydrogen atom ([H]),106.0

### C=C=CS(C)(=O)=O

bond,radicals formed,bond dissociation enthalpy (kcal/mol)
C-H,[CH2]S(=O)(=O)C=C=C + hydrogen atom ([H]),103.4
C-H,C=C=[C]S(C)(=O)=O + hydrogen atom ([H]),94.9
C-H,[CH]=C=CS(C)(=O)=O + hydrogen atom ([H]),91.0
C-S,C=C=C[S](=O)=O + methyl radical ([CH3]),70.9
C-S,[CH]=C=C + C[S](=O)=O,58.0

### CSC1CC(c2ccccc2)OC1=O

bond,radicals formed,bond dissociation enthalpy (kcal/mol)
C-H,CSC1CC(c2[c]cccc2)OC1=O + hydrogen atom ([H]),113.2
C-H,CSC1CC(c2cc[c]cc2)OC1=O + hydrogen atom ([H]),113.0
C-H,CSC1CC(c2c[c]ccc2)OC1=O + hydrogen atom ([H]),112.8
C-C,CSC1C[CH]OC1=O + phenyl radical ([c]1ccccc1),102.3
C-H,CSC1[CH]C(c2ccccc2)OC1=O + hydrogen atom ([H]),99.5
C-H,[CH2]SC1CC(c2ccccc2)OC1=O + hydrogen atom ([H]),95.2
C-H,CS[C]1CC(c2ccccc2)OC1=O + hydrogen atom ([H]),85.4
C-H,CSC1C[C](c2ccccc2)OC1=O + hydrogen atom ([H]),85.3
C-S,methyl radical ([CH3]) + O=C1OC(c2ccccc2)CC1[S],76.4
C-S,C[S] + O=C1[CH]CC(c2ccccc2)O1,68.4